Relaxed molecules, computed positions (Å). Atoms in the order of the SMILES, hydrogens last

C/C=N\OC(=O)CC(F)F:

atom  x (Å)   y (Å)   z (Å)
C1    -2.937  0.561   -1.329
C2    -1.622  -0.014  -1.727
N3    -0.579  -0.195  -1.017
O4    -0.805  0.234   0.316
C5    0.288   0.101   1.121
O6    0.167   0.396   2.274
C7    1.557   -0.425  0.505
C8    2.698   -0.326  1.483
F9    3.099   0.965   1.591
F10   3.754   -1.032  0.995
H11   -3.156  1.425   -1.954
H12   -3.721  -0.173  -1.509
H13   -2.950  0.856   -0.287
H14   -1.479  -0.339  -2.752
H15   1.810   0.124   -0.398
H16   1.408   -1.463  0.212
H17   2.466   -0.693  2.479

Bonds of each atom but hydrogen, with their lengths:
C1: C2 1.489, H11 1.089, H12 1.089, H13 1.083
C2: C1 1.489, N3 1.275, H14 1.085
N3: C2 1.275, O4 1.418
O4: N3 1.418, C5 1.364
C5: O4 1.364, O6 1.196, C7 1.505
O6: C5 1.196
C7: C5 1.505, C8 1.506, H15 1.087, H16 1.089
C8: C7 1.506, F9 1.356, F10 1.361, H17 1.087
F9: C8 1.356
F10: C8 1.361

Double bonds: C2=N3, C5=O6

Angles: C1–C2–N3 129°, C2–N3–O4 110°, N3–O4–C5 113°, O4–C5–O6 118°, O4–C5–C7 118°, O6–C5–C7 124°, C5–C7–C8 110°, C7–C8–F9 110°, C7–C8–F10 109°, F9–C8–F10 107°

C=C[C@H](COC)OC/C=C/N(C)C:

atom  x (Å)   y (Å)   z (Å)
C1    2.347   0.773   -0.645
C2    1.728   1.194   0.457
C3    0.235   1.197   0.609
C4    -0.314  2.601   0.747
O5    0.383   3.292   1.756
C6    -0.162  4.571   1.968
O7    -0.182  0.481   1.759
C8    0.109   -0.915  1.708
C9    -0.644  -1.633  0.636
C10   -0.003  -2.259  -0.363
N11   -0.558  -3.036  -1.365
C12   -1.998  -3.033  -1.460
C13   0.120   -2.968  -2.644
H14   1.784   0.392   -1.488
H15   3.423   0.806   -0.740
H16   2.290   1.572   1.302
H17   -0.213  0.755   -0.289
H18   -0.207  3.124   -0.211
H19   -1.380  2.538   0.994
H20   -0.122  5.176   1.056
H21   0.427   5.053   2.742
H22   -1.204  4.506   2.297
H23   1.184   -1.075  1.575
H24   -0.168  -1.277  2.697
H25   -1.725  -1.626  0.701
H26   1.080   -2.207  -0.406
H27   -2.398  -2.039  -1.704
H28   -2.304  -3.733  -2.236
H29   -2.431  -3.354  -0.515
H30   1.195   -3.038  -2.489
H31   -0.194  -3.803  -3.268
H32   -0.093  -2.034  -3.181

Bonds of each atom but hydrogen, with their lengths:
C1: C2 1.332, H14 1.083, H15 1.081
C2: C1 1.332, C3 1.501, H16 1.083
C3: C2 1.501, C4 1.514, O7 1.417, H17 1.097
C4: C3 1.514, O5 1.408, H18 1.097, H19 1.096
O5: C4 1.408, C6 1.406
C6: O5 1.406, H20 1.095, H21 1.086, H22 1.095
O7: C3 1.417, C8 1.427
C8: O7 1.427, C9 1.494, H23 1.095, H24 1.089
C9: C8 1.494, C10 1.342, H25 1.083
C10: C9 1.342, N11 1.384, H26 1.085
N11: C10 1.384, C12 1.443, C13 1.449
C12: N11 1.443, H27 1.099, H28 1.089, H29 1.088
C13: N11 1.449, H30 1.088, H31 1.089, H32 1.098

Double bonds: C1=C2, C9=C10

Angles: C1–C2–C3 123°, C2–C3–C4 112°, C2–C3–O7 112°, C4–C3–O7 107°, C3–C4–O5 110°, C4–O5–C6 111°, C3–O7–C8 114°, O7–C8–C9 113°, C8–C9–C10 121°, C9–C10–N11 128°, C10–N11–C12 117°, C10–N11–C13 115°, C12–N11–C13 114°